Distorted molecules, computed positions (Å) and forces (meV/Å, ±9). Atoms in the order of the SMILES, hydrogens last

**CP(C)/C=C/C(=O)OCCC(=O)O**

Energy above the relaxed shape: 737 meV

atom x y z Fx Fy Fz
C1 -2.746 0.450 2.840 194 -656 102
P2 -2.269 1.525 1.418 -1084 439 681
C3 -3.721 1.250 0.319 -269 2042 1671
C4 -1.138 0.515 0.553 2350 -2021 -69
C5 -0.367 -0.504 1.096 -602 1944 -3307
C6 0.698 -1.247 0.338 -3414 3757 -991
O7 1.341 -2.071 0.836 2720 -3240 1515
O8 0.786 -0.826 -0.945 148 48 290
C9 1.808 -1.465 -1.691 412 -149 -947
C10 3.193 -0.859 -1.423 -2167 1342 -2495
C11 3.151 0.629 -1.971 1336 -3712 382
O12 2.545 0.974 -2.930 -967 869 -597
O13 4.115 1.303 -1.378 296 -251 1239
H14 -3.612 0.857 3.365 102 93 -144
H15 -2.980 -0.594 2.539 105 629 3
H16 -1.920 0.395 3.563 -205 121 -191
H17 -3.558 1.687 -0.624 280 538 -1195
H18 -3.932 0.250 0.222 -423 -2404 -291
H19 -4.601 1.743 0.763 322 -94 -123
H20 -0.931 0.822 -0.489 -106 -319 569
H21 -0.460 -0.817 2.073 -299 -579 1975
H22 1.823 -2.519 -1.438 -46 -169 -103
H23 1.508 -1.311 -2.751 385 -189 776
H24 3.408 -0.855 -0.408 593 -122 1772
H25 3.925 -1.424 -2.005 91 271 164
H26 4.103 2.154 -1.761 248 1813 -688

**O=C1[C@H](CCl)CC[C@H]1[SiH3]**

Energy above the relaxed shape: 9742 meV

atom x y z Fx Fy Fz
O1 1.777 0.578 -1.270 -2895 -1048 4478
C2 0.803 0.211 -0.378 8618 6424 -8246
C3 0.284 0.978 0.631 6436 -5383 8080
C4 1.760 1.442 1.625 -12228 13522 -4725
Cl5 0.980 2.507 2.952 1183 -1613 -290
C6 -0.486 -0.282 1.315 7135 7082 14429
C7 -1.102 -0.800 0.379 2957 -12009 -9190
C8 0.022 -0.770 -0.728 -5688 -8743 -4288
Si9 -0.753 -0.747 -2.680 348 -3539 5022
H10 -0.384 1.641 0.597 -4522 5866 -1011
H11 2.266 0.716 1.668 7302 -9826 1834
H12 1.944 2.279 0.868 1179 -1620 1309
H13 0.260 -1.057 1.770 -742 1773 -534
H14 -1.184 0.011 2.165 1178 83 -480
H15 -1.902 -0.522 0.084 -9877 4586 -3745
H16 -1.306 -1.835 0.603 -312 -790 -135
H17 0.509 -1.805 -0.884 -464 1480 502
H18 -1.679 -1.933 -2.611 453 240 -188
H19 -1.531 0.293 -2.811 -2548 3827 -474
H20 0.195 -0.828 -3.613 2488 -312 -2348

**OCc1ccnc(O)c1**

Energy above the relaxed shape: 822 meV

atom x y z Fx Fy Fz
O1 2.071 0.765 -1.918 -1969 1580 -260
C2 1.206 1.356 -0.880 2840 -1533 -1137
C3 0.247 0.411 -0.305 115 317 2330
C4 -0.316 -0.619 -1.033 -608 -488 -1566
C5 -1.222 -1.458 -0.416 900 -1065 -1682
N6 -1.483 -1.420 0.874 -2028 -1151 800
C7 -1.031 -0.448 1.554 3734 3998 1323
O8 -1.258 -0.256 2.896 -2684 -3367 -644
C9 -0.054 0.521 1.064 -2402 -3053 -2600
H10 2.601 0.144 -1.495 1370 -1615 990
H11 1.877 1.813 -0.177 -6 84 833
H12 0.792 2.119 -1.417 -1642 2007 -1151
H13 -0.075 -0.750 -2.108 -205 149 948
H14 -1.636 -2.311 -0.974 70 526 289
H15 -1.934 -1.028 3.059 1695 2094 180
H16 0.333 1.248 1.674 819 1516 1347